Isomers (calculated, isolated molecules, 298.15 K):

C16H30N2 (±3 kJ/mol)

isomer	ΔH relative to the lowest isomer listed (kJ/mol)
C1CC[C@H]2CNC[C@H](C[C@H]3CCNC3)CC[C@H]2C1	0
C1CCC[C@H]2[C@H](CC1)CCCC[C@@H]1CNCN[C@@H]12	21
C1CC(NC[C@H]2CCNCC[C@@H]3CCCC[C@H]32)C1	75

C11H14FNO2 (±1 kJ/mol)

isomer	ΔH relative to the lowest isomer listed (kJ/mol)
CO/C(COc1ccccc1)=N/CCF	0
CO/C(COc1ccccc1)=N\CCF	15

C13H22N4O3 (±1.3 kJ/mol)

isomer	ΔH relative to the lowest isomer listed (kJ/mol)
CC(C)(C)[C@H]1NCNC[C@H]1CC(=O)c1nocc1NO	0
CC(C)(C)[C@H]1NCNC[C@@H]1CC(=O)c1nocc1NO	8

C11H11ClFNO (±1 kJ/mol)

isomer	ΔH relative to the lowest isomer listed (kJ/mol)
CC(=O)[C@H]1c2cccnc2CC[C@]1(F)Cl	0
CC(=O)[C@H]1c2cccnc2CC[C@@]1(F)Cl	1

C8H10O3S (±2 kJ/mol)

isomer	ΔH relative to the lowest isomer listed (kJ/mol)
CC#C/C(O)=C/C(=O)C[S@](C)=O	0
C#CC/C(O)=C/C(=O)C[S@](C)=O	11
C#CC/C=C/C(=O)CS(C)(=O)=O	19
C#CCC(=O)/C=C/CS(C)(=O)=O	19
C#CCCC(=O)/C=C(\O)[S@](C)=O	27
CC#CCC(=O)C(=O)C[S@](C)=O	28

C8H15N (±1.7 kJ/mol)

isomer	ΔH relative to the lowest isomer listed (kJ/mol)
C=C/C=C/N(C)CCC	0
C=C(C)CN(C)/C=C/C	8
C=C(C)C/C=C/N(C)C	13
C=C(C)/C=C/CN(C)C	14
C=CN(C)CC1CCC1	42
C=CC/C=C/CN(C)C	44
CN(C)/C=C/CC1CC1	54
CN(C)C/C=C/C1CC1	69

C7H12O4S (±0.9 kJ/mol)

isomer	ΔH relative to the lowest isomer listed (kJ/mol)
C[S@](=O)[C@H](CC=O)CCC(=O)O	0
C[S@](=O)[C@@H](CC=O)CCC(=O)O	5

C9H18BrOP (±0.9 kJ/mol)

isomer	ΔH relative to the lowest isomer listed (kJ/mol)
CO[C@]1(Br)CCC[C@@H](P(C)C)C1	0
CO[C@]1(Br)CCC[C@H](P(C)C)C1	1